## Geometry and vibrations, calculated (isolated molecules, Å, at the energy minimum)

### CCN1c2ccc(C(=O)OC)cc2[C@@H](/C=N/O)[C@H]1C(N)=O, C14H17N3O4

38
CCN1c2ccc(C(=O)OC)cc2[C@@H](/C=N/O)[C@H]1C(N)=O C14H17N3O4
N -1.0041 0.3158 -1.6036
H 4.4168 3.0243 -0.5005
C -3.5047 0.3345 -1.3923
C -0.2572 2.5760 -2.3858
H -3.5633 1.3648 -1.0456
O 1.5582 -1.8353 3.6919
C 0.4613 1.5368 -0.1601
O 0.4289 -3.7026 3.1708
N 2.6618 2.4476 -0.2826
C 2.0353 -2.5245 4.8508
H 2.1520 0.8608 -1.4854
C 0.6605 -0.4875 1.4877
H 2.6781 -1.8185 5.3637
C -0.6677 1.6909 -1.2198
H -2.2878 -0.9031 -2.6752
O 3.9110 2.3142 -0.9012
C -2.2845 0.1117 -2.2768
H -0.8638 -3.4822 1.0554
C -0.6788 -0.5068 -0.5233
C 0.1676 0.1529 0.3712
H 1.2034 -2.8192 5.4849
C -1.0700 -1.8231 -0.2968
H 2.5916 -3.4119 4.5608
C 0.7385 -2.5638 2.9145
H 0.5776 2.4508 -4.2390
H 0.2657 0.9165 -3.4642
C 0.2719 -1.8115 1.7279
H 1.3280 0.0165 2.1714
H -1.7345 -2.3415 -0.9728
C 1.8450 1.5804 -0.7298
H 0.3850 2.3189 0.5913
H -1.5152 2.1894 -0.7410
N 0.2130 1.9184 -3.4710
H -2.3097 0.7841 -3.1344
O -0.3333 3.7855 -2.3024
H -3.4810 -0.3194 -0.5219
H -4.4127 0.1217 -1.9544
C -0.5829 -2.4617 0.8377

Vibrational wavenumbers, cm⁻¹: 24, 41, 42, 56, 71, 85, 100, 111, 117, 156, 160, 173, 187, 192, 237, 250, 272, 281, 294, 295, 328, 348, 363, 403, 420, 439, 454, 484, 521, 554, 573, 595, 600, 642, 646, 709, 752, 771, 785, 786, 816, 822, 849, 888, 923, 938, 940, 958, 981, 986, 1003, 1016, 1046, 1089, 1099, 1111, 1135, 1141, 1165, 1186, 1202, 1203, 1226, 1246, 1266, 1287, 1291, 1306, 1320, 1333, 1340, 1352, 1387, 1393, 1413, 1418, 1444, 1468, 1480, 1496, 1503, 1503, 1509, 1516, 1533, 1600, 1636, 1660, 1699, 1772, 1774, 3035, 3048, 3055, 3065, 3096, 3113, 3124, 3126, 3130, 3147, 3178, 3195, 3210, 3211, 3594, 3738, 3844
Zero-point energy: 8.300 eV
Entropy at 298.15 K (vibrations below 60 cm^-1 counted as 60): 625.1 J/(mol K)
Rotational constants (GHz): 0.458, 0.194, 0.147

### CCN1c2ccc(C(=O)OC)cc2[C@@H](/C=N\O)[C@@H]1C(N)=O, C14H17N3O4

38
CCN1c2ccc(C(=O)OC)cc2[C@@H](/C=N\O)[C@@H]1C(N)=O C14H17N3O4
C -2.4355 1.7335 -1.0808
C 1.1847 -0.8566 0.7753
C -0.5727 0.5152 -2.2046
C 0.7877 -0.6722 2.1066
H 1.6450 -2.9427 5.2916
H 1.2765 -1.5548 6.3538
O -0.3393 0.8289 -4.5537
C 0.5113 -0.1773 -0.2142
N 2.1322 -2.0542 -2.4127
N -1.0445 1.2936 -1.0576
N -0.0300 2.6447 -3.2253
C -0.3198 1.3434 -3.4521
H -2.5617 2.4670 -0.2841
O 2.4399 -2.1723 2.9391
C -0.9490 0.8752 1.4114
C 1.5211 -1.4185 3.1533
H -0.5631 0.3095 3.4429
O 3.1394 -1.2698 -1.8287
C -3.4563 0.6126 -0.9312
C -0.5430 0.6874 0.0952
C 0.9977 -1.4777 -2.3356
H -0.0094 2.9931 -2.2844
H -4.4634 1.0271 -0.9272
H -3.3059 0.0693 0.0005
H 2.8009 -1.6092 5.4243
C -0.2683 0.1862 2.4118
O 1.0558 -1.1677 4.3911
H -3.3935 -0.0966 -1.7549
H -2.5900 2.2643 -2.0207
H 0.2421 3.2226 -3.9983
H -1.2913 -0.2627 -2.4850
H 1.5856 0.5093 -1.9242
H 0.1807 -2.0414 -2.7674
H 3.9244 -1.7995 -1.9839
C 1.7457 -1.8692 5.4286
H 2.0030 -1.5249 0.5484
H -1.7722 1.5287 1.6625
C 0.7355 -0.1441 -1.7099

Vibrational wavenumbers, cm⁻¹: 28, 43, 52, 54, 67, 87, 94, 113, 116, 133, 153, 162, 185, 191, 224, 240, 282, 286, 302, 326, 336, 362, 383, 417, 439, 466, 472, 509, 530, 562, 575, 594, 617, 655, 661, 715, 748, 778, 780, 785, 814, 821, 842, 871, 906, 926, 937, 947, 959, 974, 1023, 1039, 1071, 1085, 1098, 1108, 1132, 1143, 1169, 1186, 1198, 1219, 1224, 1231, 1276, 1284, 1306, 1321, 1331, 1338, 1347, 1353, 1388, 1396, 1398, 1416, 1418, 1469, 1482, 1496, 1502, 1503, 1509, 1516, 1532, 1600, 1634, 1658, 1707, 1770, 1773, 3016, 3044, 3047, 3053, 3064, 3094, 3126, 3130, 3146, 3176, 3184, 3195, 3214, 3219, 3594, 3739, 3843
Zero-point energy: 8.310 eV
Entropy at 298.15 K (vibrations below 60 cm^-1 counted as 60): 624.7 J/(mol K)
Rotational constants (GHz): 0.502, 0.192, 0.150

### CCN/C(=C\SC)c1nnncc1Cl, C8H11ClN4S

25
CCN/C(=C\SC)c1nnncc1Cl C8H11ClN4S
C 0.4483 -0.3607 -0.2475
N 0.8564 3.7220 -1.0764
N -0.2079 3.0156 -1.4202
N -0.3068 1.7377 -1.1256
C 0.6845 1.0799 -0.4944
C 0.0740 -1.1232 -1.2940
H -0.0353 -0.6744 -2.2716
H -2.4704 -2.5428 -1.6073
C 0.2301 -0.0625 2.1653
C 1.8686 3.1161 -0.4589
H -1.7763 -0.8601 2.2526
H -1.5158 -2.6646 -3.1076
N 0.7171 -0.8414 1.0277
C -1.6468 -3.0514 -2.0999
H 0.4654 -1.8197 1.0960
C 1.8436 1.7679 -0.1544
H -1.6339 0.6187 1.3019
Cl 3.2143 1.0315 0.5609
H -1.8501 -4.1181 -2.1507
H 2.7239 3.7316 -0.2173
H -1.5823 0.6964 3.0664
S -0.1205 -2.8537 -1.1578
C -1.2812 0.1094 2.1991
H 0.5809 -0.5663 3.0648
H 0.7202 0.9121 2.1491

Vibrational wavenumbers, cm⁻¹: 29, 35, 58, 67, 82, 111, 142, 156, 166, 195, 235, 259, 287, 300, 375, 397, 428, 438, 508, 563, 629, 678, 720, 733, 742, 778, 782, 801, 842, 871, 926, 950, 974, 976, 997, 1053, 1067, 1108, 1151, 1174, 1196, 1259, 1278, 1319, 1356, 1365, 1387, 1419, 1433, 1475, 1484, 1490, 1498, 1503, 1515, 1533, 1570, 1659, 3034, 3051, 3055, 3095, 3118, 3120, 3145, 3154, 3188, 3202, 3522
Zero-point energy: 5.158 eV
Entropy at 298.15 K (vibrations below 60 cm^-1 counted as 60): 521.1 J/(mol K)
Rotational constants (GHz): 0.751, 0.354, 0.324

### CCNC(=O)[C@@]12CCN[C@@H]1NCC[C@@H](C(F)F)C2, C12H21F2N3O

39
CCNC(=O)[C@@]12CCN[C@@H]1NCC[C@@H](C(F)F)C2 C12H21F2N3O
H -2.6308 -1.8440 1.0295
C 0.3316 -1.6300 -0.7645
H 1.8407 -0.7302 0.2494
H -1.0186 4.0780 -1.6795
H -0.8537 2.2419 2.0503
H -3.7338 -0.5042 0.6662
O -0.0770 -2.6087 -1.3694
C -2.0296 -0.6978 -0.7028
C -2.6895 -0.8095 0.6673
C -0.5847 2.1416 -0.7721
H -2.1398 -1.5980 -1.3011
C -0.5452 -0.4239 -0.4057
C 0.1593 2.0970 1.6657
H 2.3537 -3.0679 -1.4652
H 1.4767 -4.0563 0.6374
H -2.0546 -0.0207 2.4684
H -0.3045 0.5918 -2.2514
H 0.8526 2.5748 2.3578
N 1.6159 -1.5131 -0.3464
N 0.5147 0.6739 1.6295
H 3.1935 -4.4283 0.4477
C -0.6725 3.0802 -1.9501
C -0.5034 -0.2440 1.1421
H 0.7759 0.3895 2.5631
H 1.3174 2.7777 -0.0115
H -2.4560 0.1400 -1.2533
N -1.8818 0.1030 1.4777
F -1.5240 2.5915 -2.8934
H 2.6873 -3.1673 1.5751
C -0.0341 0.7816 -1.2110
H -0.2366 -1.2209 1.5701
H -0.0176 3.8259 0.4514
H -1.6075 2.0364 -0.4005
H 1.0536 0.8283 -1.1772
C 2.4756 -3.6247 0.6086
H 3.5633 -2.1639 -0.5564
C 0.2761 2.7807 0.3159
C 2.5647 -2.5964 -0.5080
F 0.5425 3.2163 -2.5536

Vibrational wavenumbers, cm⁻¹: 34, 45, 56, 74, 79, 88, 119, 140, 181, 206, 224, 251, 267, 279, 292, 328, 355, 364, 390, 425, 452, 476, 501, 531, 560, 588, 607, 621, 688, 732, 744, 790, 792, 820, 861, 869, 884, 908, 919, 943, 959, 979, 984, 988, 1038, 1060, 1080, 1095, 1102, 1109, 1117, 1126, 1158, 1172, 1176, 1185, 1192, 1216, 1233, 1243, 1251, 1281, 1303, 1312, 1325, 1332, 1341, 1349, 1351, 1382, 1395, 1396, 1398, 1402, 1416, 1424, 1427, 1429, 1454, 1484, 1486, 1493, 1500, 1500, 1504, 1511, 1516, 1530, 1573, 1734, 2952, 2976, 3022, 3027, 3037, 3050, 3055, 3066, 3070, 3076, 3086, 3090, 3100, 3106, 3107, 3123, 3134, 3139, 3508, 3539, 3566
Zero-point energy: 9.257 eV
Entropy at 298.15 K (vibrations below 60 cm^-1 counted as 60): 558.9 J/(mol K)
Rotational constants (GHz): 0.564, 0.289, 0.272

### CCNC(=O)[C@@]12CCN[C@@H]1NCC[C@H](C(F)F)C2, C12H21F2N3O

39
CCNC(=O)[C@@]12CCN[C@@H]1NCC[C@H](C(F)F)C2 C12H21F2N3O
H -3.1724 4.0063 -0.0320
H -2.0827 -2.5707 -0.1740
N 0.1030 -1.8999 -1.2307
F 4.0386 0.6215 -2.0466
C 0.1062 -0.3605 0.8110
H 1.6998 0.7202 -2.7913
H -0.0357 -1.0057 -3.1066
H 2.0646 0.1837 1.4264
C 1.6125 -0.3101 0.5648
H -3.4517 2.1995 1.6908
C 0.7081 -1.1178 -2.3139
C 1.1912 0.2834 -1.9305
H -0.2501 -3.2346 1.2407
C -2.4885 2.3800 1.2161
H 2.1772 1.4654 -0.4737
H -1.9024 3.0220 1.8708
F 3.5525 -1.3792 -1.3174
C -0.9418 -2.4413 1.5507
H -2.3172 0.2472 1.0109
H 1.5256 -1.7057 -2.7245
C -0.1787 -1.2287 2.0740
H 0.3258 0.9225 -1.7444
C -2.6688 3.0461 -0.1389
H -3.2635 2.4186 -0.8024
C -0.6939 -1.0939 -0.3285
H 4.1843 0.0899 -0.1395
H 0.8249 -2.4012 -0.7325
C 3.5132 -0.0501 -0.9873
H -1.2238 -0.3746 -0.9543
H 0.7472 -1.5037 2.5760
H -1.6968 3.2173 -0.5976
N -1.7989 1.1080 1.1177
H -1.6265 -2.8606 2.2849
O 0.2613 2.0401 1.0547
C -0.4525 1.0468 1.0032
C 2.1018 0.4023 -0.7062
H -0.7959 -0.6799 2.7829
H 1.9795 -1.3390 0.5719
N -1.6751 -1.8639 0.4254

Vibrational wavenumbers, cm⁻¹: 31, 44, 49, 77, 90, 101, 140, 158, 188, 211, 218, 243, 255, 294, 313, 318, 343, 364, 373, 393, 461, 480, 516, 528, 601, 614, 628, 636, 722, 739, 745, 768, 776, 807, 819, 855, 883, 898, 918, 926, 963, 970, 985, 1019, 1024, 1036, 1074, 1086, 1093, 1109, 1123, 1126, 1148, 1165, 1176, 1183, 1193, 1201, 1223, 1248, 1255, 1263, 1296, 1305, 1320, 1329, 1339, 1346, 1371, 1374, 1387, 1396, 1396, 1405, 1416, 1421, 1425, 1437, 1444, 1486, 1493, 1498, 1500, 1500, 1503, 1511, 1512, 1538, 1578, 1722, 2979, 3030, 3038, 3039, 3046, 3063, 3067, 3070, 3073, 3085, 3087, 3091, 3101, 3108, 3120, 3122, 3122, 3134, 3531, 3543, 3547
Zero-point energy: 9.263 eV
Entropy at 298.15 K (vibrations below 60 cm^-1 counted as 60): 553.7 J/(mol K)
Rotational constants (GHz): 0.603, 0.308, 0.257